Heats of reaction, calculated (gas phase, 298.15 K, ±0.04 eV)

reaction: type; heat of reaction (eV); ΔG (eV)
CCC(C(=O)O)C(=O)c1cccnn1 + chlorine (ClCl) = CC(Cl)C(C(=O)O)C(=O)c1cccnn1 + hydrogen chloride (Cl): chlorination of a saturated carbon; -1.275; -1.226
CCC(C(=O)O)C(=O)c1cccnn1 + methylamine (CN) = CCC(C(=O)NC)C(=O)c1cccnn1 + water (O): condensation of the acid with methylamine; -0.407; -0.367
CCC(C(=O)O)C(=O)c1cccnn1 + methylamine (CN) = CCC(C(=O)O)C(=NC)c1cccnn1 + water (O): imine formation with methylamine; -0.064; 0.001
CCC(C(=O)O)C(=O)c1cccnn1 + hydrogen cyanide (C#N) = CCC(C(=O)O)C(O)(C#N)c1cccnn1: addition of hydrogen cyanide to the carbonyl group; -0.416; 0.088
CCC(C(=O)O)C(=O)c1cccnn1 + chlorine (ClCl) = CCC(C(=O)O)C(=O)c1ccc(Cl)nn1 + hydrogen chloride (Cl): chlorination of the aromatic ring; -1.252; -1.228
CCC(C(=O)O)C(=O)c1cccnn1 = CCCC(=O)c1cccnn1 + carbon dioxide (O=C=O): loss of carbon dioxide; -0.345; -0.842
CCC(C(=O)O)C(=O)c1cccnn1 + methanol (CO) = CCC(C(=O)O)C(O)(OC)c1cccnn1: addition of methanol to the carbonyl group; -0.370; 0.246
CCC(C(=O)O)C(=O)c1cccnn1 + nitric acid (O[N+](=O)[O-]) = CCC(C(=O)O)C(=O)c1ccc([N+](=O)[O-])nn1 + water (O): nitration of the aromatic ring with nitric acid; -1.056; -0.995